**Reaction enthalpies from bond strengths (computed, gas phase, 298.15 K, bond dissociation enthalpies in kJ/mol, from a machine-learned potential, ±2 kJ/mol)**

O=C(O)C(CC1CC1)C(=O)NCC1CC1 + hydrogen peroxide (OO) → O=C(O)NCC1CC1 + O=C(O)C(O)CC1CC1
Broken: C-C in O=C(O)C(CC1CC1)C(=O)NCC1CC1 340, O-O in hydrogen peroxide (OO) 210
Formed: C-O in O=C(O)NCC1CC1 457, C-O in O=C(O)C(O)CC1CC1 377
ΔH = 550 - 834 = -284 kJ/mol

COC(C)CCO + methane (C) → CCCC(C)OC + water (O)
Broken: C-O in COC(C)CCO 402, C-H in methane (C) 438
Formed: C-C in CCCC(C)OC 374, O-H in water (O) 496
ΔH = 840 - 870 = -30 kJ/mol